Conformers (calculated, isolated molecules, atoms numbered as in the SMILES, hydrogens last, from a machine-learned potential, ±0.1 kcal/mol):

FC(F)(F)Oc1cnnc2cnccc12

{"conformer": "1", "shape": "F1-C2-O5-C6 -180°; C2-O5-C6-C7 -1°", "delta_e_kcal_per_mol": 0.00}
{"conformer": "2", "shape": "F1-C2-O5-C6 57°; C2-O5-C6-C7 81°", "delta_e_kcal_per_mol": 0.86}

FC(F)(F)Oc1cnncc1/C=N/c1nnc[nH]1

{"conformer": "1", "shape": "F1-C2-O5-C6 179°; C2-O5-C6-C7 1°; C10-C11-C12-N13 0°; C12-N13-C14-N15 0°", "delta_e_kcal_per_mol": 0.00}
{"conformer": "2", "shape": "F1-C2-O5-C6 -63°; C2-O5-C6-C7 82°; C10-C11-C12-N13 -1°; C12-N13-C14-N15 -2°", "delta_e_kcal_per_mol": 0.43}